Relaxed molecules: calculated positions (Å); atoms in the order of the SMILES, hydrogens last

24
C10H8BrNO4
O -1.213 -1.410 1.008
C -0.877 -0.632 0.124
C -1.713 -0.320 -1.048
C -3.003 -0.639 -1.259
C -4.015 -1.296 -0.382
O -3.834 -1.319 0.953
Br -4.127 -3.157 -1.185
C 0.473 0.004 0.204
C 1.433 -0.604 1.017
C 2.696 -0.050 1.146
C 2.970 1.129 0.467
N 4.307 1.729 0.606
O 4.512 2.785 0.026
O 5.123 1.133 1.290
C 2.036 1.766 -0.332
C 0.781 1.188 -0.468
H -1.204 0.170 -1.865
H -3.409 -0.386 -2.231
H -5.007 -0.915 -0.597
H -2.898 -1.530 1.135
H 1.174 -1.513 1.540
H 3.459 -0.504 1.758
H 2.295 2.688 -0.828
H 0.041 1.683 -1.078

Bonds of each atom but hydrogen, with their lengths:
O1: C2 1.225
C2: O1 1.225, C3 1.473, C8 1.494
C3: C2 1.473, C4 1.346, H17 1.080
C4: C3 1.346, C5 1.492, H18 1.083
C5: C4 1.492, O6 1.347, Br7 2.030, H19 1.084
O6: C5 1.347, H20 0.977
Br7: C5 2.030
C8: C2 1.494, C9 1.397, C16 1.396
C9: C8 1.397, C10 1.385, H21 1.080
C10: C9 1.385, C11 1.388, H22 1.078
C11: C10 1.388, N12 1.472, C15 1.384
N12: C11 1.472, O13 1.222, O14 1.220
O13: N12 1.222
O14: N12 1.220
C15: C11 1.384, C16 1.388, H23 1.079
C16: C8 1.396, C15 1.388, H24 1.079

Double bonds: O1=C2, C3=C4, N12=O13
Aromatic bonds: C8:C9, C8:C16, C9:C10, C10:C11, C11:C15, C15:C16

SMILES: O=C(/C=C\[C@H](O)Br)c1ccc([N+](=O)[O-])cc1

15
C4H9OP
C -1.330 -0.987 -1.148
P -0.019 -1.153 0.129
C 1.384 -0.423 -0.801
C -0.509 0.284 1.150
C 0.428 1.298 1.634
O -0.479 1.604 0.576
H -1.364 0.025 -1.550
H -1.137 -1.692 -1.955
H -2.297 -1.233 -0.710
H 1.164 0.593 -1.125
H 2.289 -0.432 -0.196
H 1.567 -1.046 -1.676
H -1.392 0.109 1.760
H 0.226 1.804 2.570
H 1.469 1.247 1.340

Bonds of each atom but hydrogen, with their lengths:
C1: P2 1.838, H7 1.089, H8 1.089, H9 1.090
P2: C1 1.838, C3 1.835, C4 1.830
C3: P2 1.835, H10 1.089, H11 1.089, H12 1.090
C4: P2 1.830, C5 1.463, O6 1.440, H13 1.087
C5: C4 1.463, O6 1.427, H14 1.083, H15 1.083
O6: C4 1.440, C5 1.427

SMILES: CP(C)[C@H]1CO1